## Fish of single atoms of N, N14, computed

Start (Å):
N (2.38, 0.74, -0.03); N (1.30, 1.11, -0.01); N (0.17, 1.80, -0.04); N (-0.71, 1.12, 0.02); N (-1.81, 0.22, -0.14); N (-2.66, -0.63, 0.02); N (-3.55, -1.28, 0.09); N (-3.56, 0.00, -0.03); N (-3.65, 1.21, 0.04); N (-2.65, 0.58, -0.01); N (-0.74, -1.14, -0.09); N (0.28, -1.70, -0.02); N (1.28, -1.27, -0.03); N (2.42, -0.49, 0.02)

Relaxed: 2 N3 and 4 N2
Energy released: 1636 kcal/mol, ±2%

Relaxed positions (Å):
N (5.17, -0.68, -0.90); N (2.31, 1.15, -0.65); N (1.60, 1.99, -0.68); N (-2.10, 1.75, -0.21); N (-1.48, 1.25, 0.54); N (-3.56, -1.75, 0.94); N (-4.63, -1.50, 0.86); N (-6.15, 2.24, -0.06); N (-5.21, 1.89, 0.99); N (-5.29, 1.42, -0.38); N (-0.07, -2.48, 0.23); N (0.11, -1.58, -0.38); N (3.45, -2.05, -0.06); N (4.32, -1.37, -0.48)